**Calculated bond dissociation enthalpies of NC1COCO1 (gas phase, 298.15 K, machine-learned potential, ±0.018 eV)**

bond: radicals formed, bond dissociation enthalpy (eV)
C-N: [NH2] (amino radical) + [CH]1COCO1, 3.877
N-H: [NH]C1COCO1 + [H] (hydrogen atom), 4.479
C-H: N[C]1COCO1 + [H] (hydrogen atom), 4.163
C-H: NC1[CH]OCO1 + [H] (hydrogen atom), 4.129
C-H: NC1CO[CH]O1 + [H] (hydrogen atom), 4.053